## Isomers (computed, isolated molecules, 298.15 K)

### C12H14OS (±0.2 kcal/mol)

isomer: enthalpy above the lowest of these (kcal/mol)
CS/C=C/[C@H]1C[C@H]1Oc1ccccc1: 0.0
CS/C=C\[C@H]1C[C@@H]1Oc1ccccc1: 0.4
CS/C=C\[C@H]1C[C@H]1Oc1ccccc1: 0.8
CS/C=C/[C@H]1C[C@@H]1Oc1ccccc1: 1.2

### C10H13O3P (±0.2 kcal/mol)

O=P(O)(O)/C=C\CCc1ccccc1: 0.0
O=P(O)(O)/C=C/CCc1ccccc1: 1.7

### C9H16N2 (±0.5 kcal/mol)

N#CCC[C@H](CN)C1CCC1: 0.0
CN(C)C[C@H](C#N)C1CCC1: 10.0